Calculated geometry and vibrations (isolated molecules, Å, at the energy minimum)

Cl[C@@H]1CN[C@@]2(Cl)NS[C@H]([C@@H](Cc3ccncc3)c3ccccn3)[C@@H]12, C17H18Cl2N4S:

Frequencies (harmonic, cm-1): 19, 21, 30, 37, 44, 51, 64, 87, 128, 154, 173, 182, 193, 207, 229, 277, 310, 322, 350, 353, 385, 395, 400, 410, 457, 483, 500, 521, 547, 586, 599, 621, 628, 638, 678, 689, 722, 752, 759, 760, 786, 794, 818, 829, 853, 861, 876, 887, 905, 942, 956, 974, 981, 984, 1003, 1008, 1013, 1014, 1032, 1047, 1064, 1072, 1083, 1091, 1105, 1105, 1119, 1121, 1145, 1165, 1170, 1190, 1218, 1226, 1229, 1235, 1240, 1250, 1262, 1270, 1281, 1287, 1309, 1323, 1341, 1354, 1358, 1370, 1374, 1384, 1389, 1446, 1458, 1473, 1496, 1509, 1526, 1531, 1610, 1620, 1639, 1648, 3008, 3023, 3051, 3079, 3100, 3106, 3112, 3128, 3165, 3169, 3174, 3182, 3186, 3191, 3200, 3214, 3520, 3602
Zero-point energy: 871 kJ/mol
Entropy at 298.15 K (vibrations below 60 cm^-1 counted as 60): 635.3 J/(mol K)
Rotational constants (GHz): 0.299, 0.145, 0.120

42
Cl[C@@H]1CN[C@@]2(Cl)NS[C@H]([C@@H](Cc3ccncc3)c3ccccn3)[C@@H]12
H 0.69 0.93 2.33
H 0.40 -0.78 2.68
N 0.45 2.08 -0.03
H 0.81 -0.49 -1.86
H 0.76 4.03 -0.59
Cl 2.99 0.89 -2.75
H -1.14 2.55 2.51
H 3.74 -0.72 -1.23
H -4.34 -1.04 3.30
C -0.99 3.24 -1.57
C 0.03 0.09 2.13
C -2.30 -0.60 2.78
C -3.61 -0.27 3.12
C 0.11 3.17 -0.72
N 2.62 -2.94 -2.09
C -1.79 2.12 -1.70
H 4.13 -2.02 -3.23
C 1.59 -0.99 -1.29
C 0.10 -0.22 0.62
C -1.45 0.97 -0.99
H -0.59 -1.03 0.40
H 0.31 -3.24 0.09
H 2.48 -1.69 -3.83
H -2.01 -1.65 2.71
H -2.66 2.13 -2.34
H -2.04 0.07 -1.07
C 2.94 -0.70 -1.96
C -0.33 0.99 -0.17
H 2.61 -3.87 -2.47
C 1.45 -2.54 -1.43
C 3.10 -1.86 -2.94
Cl -0.09 -2.95 -2.38
S 2.09 -2.17 0.99
H 2.21 0.16 0.44
C 1.51 -0.64 0.19
C -3.15 1.95 3.01
N -4.04 0.99 3.23
C -1.82 1.72 2.68
H -1.21 4.16 -2.10
C -1.37 0.41 2.55
N 1.29 -3.18 -0.14
H -3.51 2.97 3.11

Cl[C@@H]1CNCCCc2ccc3ccccc3c21, C15H16ClN:

Frequencies (harmonic, cm-1): 41, 62, 119, 144, 174, 179, 201, 240, 251, 283, 346, 370, 414, 426, 434, 448, 497, 499, 533, 560, 576, 627, 664, 701, 707, 728, 751, 774, 802, 808, 834, 855, 867, 873, 905, 928, 965, 980, 983, 994, 1014, 1047, 1055, 1064, 1097, 1122, 1161, 1166, 1195, 1204, 1212, 1228, 1246, 1262, 1269, 1284, 1311, 1332, 1335, 1364, 1374, 1392, 1397, 1406, 1422, 1428, 1464, 1480, 1483, 1488, 1506, 1510, 1512, 1555, 1615, 1646, 1668, 2935, 3006, 3027, 3058, 3066, 3081, 3083, 3164, 3166, 3167, 3174, 3186, 3188, 3204, 3219, 3593
Zero-point energy: 731 kJ/mol
Entropy at 298.15 K (vibrations below 60 cm^-1 counted as 60): 483.2 J/(mol K)
Rotational constants (GHz): 0.702, 0.335, 0.282

33
Cl[C@@H]1CNCCCc2ccc3ccccc3c21
C 1.31 -1.85 1.77
C 1.54 0.66 1.87
H 0.29 1.64 -4.22
H 1.80 -2.78 2.06
C 1.35 1.47 -1.79
H -3.54 0.04 -3.18
H -2.87 -0.20 -0.90
C -0.39 0.48 0.20
H 0.80 0.73 2.66
H -0.07 -2.48 3.15
Cl -1.62 1.09 2.61
C -2.15 0.21 -1.59
N 0.07 -1.69 2.53
H -1.98 -1.73 2.37
C -2.54 0.35 -2.90
C -1.36 -0.05 1.24
C -0.40 1.24 -3.49
H -1.99 0.98 -4.89
C 0.03 1.10 -2.15
C -0.85 0.59 -1.16
H 1.08 -1.93 0.70
H -1.16 -2.11 0.85
H 2.01 1.87 -2.55
C 0.92 0.83 0.51
H 2.68 -0.75 3.01
H -2.34 -0.08 0.79
H 3.09 -0.75 1.30
H 2.26 1.47 2.03
C 1.77 1.33 -0.50
H 2.78 1.61 -0.23
C -1.67 0.87 -3.87
C -1.12 -1.47 1.75
C 2.26 -0.68 2.00

ClC1CNCCNC1, C5H11ClN2:

Frequencies (harmonic, cm-1): 71, 168, 256, 274, 316, 374, 400, 458, 532, 596, 651, 716, 767, 846, 879, 900, 967, 1000, 1045, 1057, 1106, 1153, 1196, 1208, 1225, 1258, 1272, 1323, 1346, 1361, 1378, 1387, 1409, 1429, 1477, 1479, 1491, 1498, 1500, 1508, 2946, 2990, 3037, 3049, 3071, 3087, 3088, 3097, 3104, 3543, 3569
Zero-point energy: 442 kJ/mol
Entropy at 298.15 K (vibrations below 60 cm^-1 counted as 60): 362.9 J/(mol K)
Rotational constants (GHz): 3.007, 1.212, 0.988

19
ClC1CNCCNC1
H 2.02 0.75 -0.29
H -0.41 1.84 0.51
C 0.80 0.46 1.46
C 1.65 -0.09 0.32
H -0.04 -0.96 -2.36
C -1.47 0.08 0.62
H -1.96 -1.20 -1.02
C -1.40 -0.28 -0.86
H -1.33 -0.84 1.19
H 0.61 -0.35 2.17
Cl -2.27 0.96 -1.83
H 2.52 -0.60 0.75
H 1.38 1.22 1.99
H 1.56 -1.62 -1.01
N 0.91 -1.05 -0.50
N -0.49 1.03 1.12
H -2.47 0.45 0.83
C 0.01 -0.39 -1.43
H 0.36 0.61 -1.68

Cl[C@@H]1CO[C@@H]2[C@@H]3CCCC[C@H]3CCN[C@H]2C1, C13H22ClNO:

Frequencies (harmonic, cm-1): 47, 52, 103, 141, 169, 183, 228, 264, 283, 290, 344, 349, 368, 385, 402, 441, 455, 464, 492, 512, 533, 546, 634, 682, 760, 770, 807, 840, 864, 874, 878, 911, 918, 921, 954, 976, 987, 991, 1018, 1049, 1063, 1072, 1078, 1101, 1109, 1127, 1136, 1153, 1160, 1171, 1181, 1203, 1223, 1236, 1246, 1260, 1276, 1286, 1301, 1308, 1314, 1319, 1325, 1336, 1352, 1361, 1371, 1375, 1385, 1386, 1393, 1398, 1399, 1408, 1413, 1416, 1430, 1474, 1482, 1489, 1490, 1492, 1497, 1502, 1508, 1509, 2947, 2949, 2968, 2986, 2999, 3002, 3010, 3015, 3018, 3021, 3022, 3037, 3056, 3064, 3071, 3073, 3075, 3083, 3096, 3100, 3119, 3524
Zero-point energy: 901 kJ/mol
Entropy at 298.15 K (vibrations below 60 cm^-1 counted as 60): 486.2 J/(mol K)
Rotational constants (GHz): 0.762, 0.327, 0.270

38
Cl[C@@H]1CO[C@@H]2[C@@H]3CCCC[C@H]3CCN[C@H]2C1
C -0.65 -1.51 -3.13
H -1.37 -2.16 -2.62
H -0.37 1.97 0.50
H 2.27 -1.47 1.46
C 0.68 -1.54 -2.41
C 0.10 1.15 2.94
H -2.18 2.28 1.79
H -2.14 -0.03 -3.67
H -1.79 1.39 -1.68
C -0.40 0.87 0.54
N 1.91 0.62 1.38
C -1.19 -0.09 -3.14
C 2.16 -0.84 -0.59
H -2.11 -0.26 -1.23
H 1.39 -0.94 -2.99
Cl -1.67 -0.70 3.87
H 0.59 1.11 -1.32
H 0.70 0.81 3.79
H -1.70 1.63 4.05
H 0.29 2.22 2.80
H 2.67 -1.76 -0.90
H 0.30 -0.66 1.83
H 2.39 0.89 2.23
C -1.38 0.38 -1.71
C 0.50 0.41 1.68
C 2.53 -0.59 0.85
H -0.49 0.56 -3.67
C -2.21 1.21 2.00
C -1.38 0.96 3.25
C -0.08 0.36 -0.88
H 2.57 -0.03 -1.20
H 0.19 -1.71 -0.32
H 3.61 -0.47 0.91
H -0.53 -1.89 -4.14
C 0.68 -0.98 -0.97
H -3.24 0.90 2.16
H 1.09 -2.55 -2.38
O -1.74 0.49 0.89